# Computed geometry (gas phase, Å, at the energy minimum)

## NC(=O)[C@@H]1C(=O)N[C@@H]1[C@@H]1CO1, C6H8N2O3

Rotational constants (GHz): 1.663, 0.955, 0.661

19
NC(=O)[C@@H]1C(=O)N[C@@H]1[C@@H]1CO1 C6H8N2O3
N 1.207 1.697 -1.786
C 0.314 0.719 -1.522
O 0.154 -0.272 -2.209
C -0.522 0.980 -0.287
C 0.147 1.734 0.873
O 0.751 2.774 0.969
N -0.166 0.738 1.745
C -0.731 -0.171 0.735
C 0.076 -1.413 0.535
C -0.565 -2.666 0.173
O -0.158 -2.420 1.527
H 1.784 1.612 -2.602
H 1.342 2.455 -1.136
H -1.457 1.447 -0.595
H 0.097 0.584 2.704
H -1.771 -0.428 0.929
H 1.120 -1.268 0.282
H 0.010 -3.418 -0.349
H -1.636 -2.685 0.016

## NC(=O)[C@@H]1C(=O)N[C@H]1[C@@H]1CO1, C6H8N2O3

Rotational constants (GHz): 1.597, 0.968, 0.687

19
NC(=O)[C@@H]1C(=O)N[C@H]1[C@@H]1CO1 C6H8N2O3
N 1.251 -2.564 0.522
C 1.133 -1.234 0.727
O 1.901 -0.568 1.397
C -0.085 -0.622 0.080
C -0.524 -1.171 -1.283
O -0.740 -2.273 -1.722
N -0.502 0.077 -1.835
C 0.095 0.726 -0.651
C -0.658 1.899 -0.105
C -0.687 2.134 1.334
O -1.832 1.608 0.647
H 2.041 -3.041 0.915
H 0.648 -3.030 -0.136
H -0.913 -0.597 0.789
H -0.528 0.351 -2.803
H 1.144 0.985 -0.793
H -0.760 2.748 -0.773
H -0.807 3.140 1.709
H -0.176 1.431 1.982

## N#Cc1ccc(CN)nn1, C6H6N4

Rotational constants (GHz): 4.897, 0.720, 0.640

16
N#Cc1ccc(CN)nn1 C6H6N4
N 0.833 0.715 -4.663
C 0.731 0.578 -3.518
C 0.549 0.365 -2.105
C -0.463 -0.483 -1.648
C -0.576 -0.630 -0.287
C 0.327 0.076 0.513
C 0.309 -0.039 2.014
N -1.050 -0.241 2.504
N 1.268 0.876 0.009
N 1.388 1.022 -1.305
H -1.114 -0.987 -2.347
H -1.327 -1.251 0.176
H 0.899 -0.915 2.290
H 0.823 0.835 2.417
H -1.034 -0.552 3.464
H -1.563 0.631 2.487